Electron affinities of radicals, computed (gas phase, 298.15 K, machine-learned potential, ±2 kJ/mol)

radical	anion	electron affinity (kJ/mol)
CCCC([O])CC(C)C	CCCC([O-])CC(C)C	202
CCCC(O)[CH]C(C)=O	CCCC(O)[CH-]C(C)=O	213
[CH2]C(=O)OCC(O)CCC	[CH2-]C(=O)OCC(O)CCC	216
CCCC([O])CCN	CCCC([O-])CCN	223
[CH2]C(=O)CC(O)CCC	[CH2-]C(=O)CC(O)CCC	223
CCCC([O])COC(C)=O	CCCC([O-])COC(C)=O	226
CCCC([O])CC=[N+]=[N-]	CCCC([O-])CC=[N+]=[N-]	228
CCCC(O)C[S]	CCCC(O)C[S-]	236
CCCC([O])CC(C)=O	CCCC([O-])CC(C)=O	241
CN(C)CC([O])CBr	CN(C)CC([O-])CBr	245
CCCC([O])COS(C)(=O)=O	CCCC([O-])COS(C)(=O)=O	249
[CH2]S(=O)(=O)OCC(O)CCC	[CH2-]S(=O)(=O)OCC(O)CCC	265